## Conformers (calculated, gas phase, atoms numbered as in the SMILES, hydrogens last, machine-learned potential, ±0.4 kJ/mol)

### CP(C)(=O)CC=O

conformer: shape | energy above the lowest (kJ/mol)
1: C1-P2-C5-C6 67°; P2-C5-C6-O7 -100° | 0.00
2: C1-P2-C5-C6 -55°; P2-C5-C6-O7 0° | 2.45

### C#CC/C(O)=C/C(=O)CC=O

1: C2-C3-C4-O5 -180°; C3-C4-O5-H15 -180°; C4-C6-C7-O8 0°; C6-C7-C9-C10 117°; C7-C9-C10-O11 -134°; hydrogen bond O5-H···O8 1.64 Å | 0.00
2: C2-C3-C4-O5 179°; C3-C4-O5-H15 179°; C4-C6-C7-O8 0°; C6-C7-C9-C10 -78°; C7-C9-C10-O11 2°; hydrogen bond O5-H···O8 1.66 Å | 4.65
3: C2-C3-C4-O5 -67°; C3-C4-O5-H15 180°; C4-C6-C7-O8 -1°; C6-C7-C9-C10 117°; C7-C9-C10-O11 -132°; hydrogen bond O5-H···O8 1.65 Å | 7.31
4: C2-C3-C4-O5 -66°; C3-C4-O5-H15 180°; C4-C6-C7-O8 1°; C6-C7-C9-C10 -113°; C7-C9-C10-O11 135°; hydrogen bond O5-H···O8 1.65 Å | 7.61

### C#CC/C(O)=C\C(=O)CC=O

1: C2-C3-C4-O5 1°; C3-C4-O5-H15 -1°; C4-C6-C7-O8 -1°; C6-C7-C9-C10 122°; C7-C9-C10-O11 -137° | 0.00
2: C2-C3-C4-O5 -1°; C3-C4-O5-H15 1°; C4-C6-C7-O8 -1°; C6-C7-C9-C10 112°; C7-C9-C10-O11 -132° | 0.07
3: C2-C3-C4-O5 3°; C3-C4-O5-H15 -2°; C4-C6-C7-O8 -2°; C6-C7-C9-C10 -175°; C7-C9-C10-O11 129° | 1.40
4: C2-C3-C4-O5 -1°; C3-C4-O5-H15 1°; C4-C6-C7-O8 1°; C6-C7-C9-C10 167°; C7-C9-C10-O11 -133° | 1.57

### CN(C)CNC(=O)[C@H](N)C(C)(C)C

1: C1-N2-C4-N5 66°; N2-C4-N5-C6 -97°; C4-N5-C6-O7 3°; N5-C6-C8-N9 26°; C6-C8-N9-H24 -177° | 0.00
2: C1-N2-C4-N5 64°; N2-C4-N5-C6 -100°; C4-N5-C6-O7 1°; N5-C6-C8-N9 -10°; C6-C8-N9-H24 -86°; hydrogen bond N5-H···N9 2.06 Å | 3.51
3: C1-N2-C4-N5 -70°; N2-C4-N5-C6 109°; C4-N5-C6-O7 1°; N5-C6-C8-N9 25°; C6-C8-N9-H24 -176° | 4.04
4: C1-N2-C4-N5 -167°; N2-C4-N5-C6 -104°; C4-N5-C6-O7 0°; N5-C6-C8-N9 26°; C6-C8-N9-H24 -178° | 4.33
5: C1-N2-C4-N5 166°; N2-C4-N5-C6 -86°; C4-N5-C6-O7 -11°; N5-C6-C8-N9 22°; C6-C8-N9-H24 67° | 6.38

### O=C(Nc1ccc2ncnnc2c1)c1cscn1

1: O1-C2-N3-C4 0°; C2-N3-C4-C5 0°; O1-C2-C14-C15 0°; hydrogen bond N3-H···N18 2.16 Å | 0.00
2: O1-C2-N3-C4 0°; C2-N3-C4-C5 179°; O1-C2-C14-C15 0°; hydrogen bond N3-H···N18 2.18 Å | 0.22

### CC(=O)C[C@H]1O[C@H]1OC(C)=O

1: C1-C2-C4-C5 180°; C2-C4-C5-O6 -163°; O6-C7-O8-C9 -96°; C7-O8-C9-C10 180° | 0.00
2: C1-C2-C4-C5 -51°; C2-C4-C5-O6 -141°; O6-C7-O8-C9 161°; C7-O8-C9-C10 -175° | 1.22
3: C1-C2-C4-C5 -88°; C2-C4-C5-O6 76°; O6-C7-O8-C9 -94°; C7-O8-C9-C10 179° | 1.40
4: C1-C2-C4-C5 -162°; C2-C4-C5-O6 89°; O6-C7-O8-C9 160°; C7-O8-C9-C10 178° | 4.00